Computed positions (Å) and forces (eV/Å, ±0.009), distorted molecules. Atoms in the order of the SMILES, hydrogens last

CC(=O)OCC(=O)/C=C(\O)CO

Energy above the relaxed shape: 4.23 eV

Positions:
C1 1.95 2.55 1.00
C2 1.91 1.31 0.05
O3 1.57 1.48 -1.29
O4 2.04 0.31 0.76
C5 2.02 -0.98 -0.04
C6 0.66 -1.45 -0.41
O7 0.69 -2.45 -1.13
C8 -0.48 -0.74 0.16
C9 -1.67 -1.19 -0.33
O10 -1.92 -2.20 -1.02
C11 -2.99 -0.62 0.03
O12 -2.97 0.62 0.57
H13 1.18 2.46 1.69
H14 1.71 3.60 0.25
H15 2.88 2.80 1.51
H16 2.52 -1.59 0.46
H17 2.62 -0.90 -1.10
H18 -0.64 0.09 0.70
H19 -1.11 -2.65 -1.29
H20 -3.70 -0.50 -0.98
H21 -3.58 -1.24 0.70
H22 -2.70 1.35 -0.01

Forces:
C1 0.50 3.36 -4.89
C2 -2.45 7.50 -6.78
O3 2.15 -1.94 7.31
O4 0.74 -5.88 -0.29
C5 -2.08 6.49 -6.54
C6 0.73 1.59 1.78
O7 -1.26 -0.51 -0.39
C8 -0.65 -4.08 -3.65
C9 -0.69 2.44 2.83
O10 -0.25 -3.97 -3.03
C11 -2.44 1.46 -3.62
O12 0.42 2.49 1.83
H13 -1.52 -0.19 1.37
H14 0.65 -3.23 2.31
H15 0.10 -0.58 -0.19
H16 4.15 -5.60 5.00
H17 -1.45 0.50 2.69
H18 0.82 2.89 2.03
H19 0.56 -0.14 -0.02
H20 1.91 -1.07 2.06
H21 0.18 -0.54 0.23
H22 -0.12 -0.98 -0.03

N#CC[C@H]1C=C[C@@H](C(N)=O)C=C1

Energy above the relaxed shape: 7.98 eV

Positions:
N1 -1.61 1.03 -2.17
C2 -0.36 1.35 -2.07
C3 0.91 1.71 -1.61
C4 1.56 0.84 -0.46
C5 0.78 1.29 0.75
C6 -0.03 0.54 1.70
C7 0.01 -1.13 1.31
C8 -1.52 -1.55 1.41
N9 -1.99 -1.21 0.13
O10 -1.97 -2.15 2.35
C11 0.56 -1.31 0.10
C12 1.50 -0.53 -0.75
H13 1.54 1.26 -2.67
H14 0.81 2.84 -1.45
H15 2.53 1.28 -0.39
H16 0.67 2.11 1.19
H17 -0.43 0.79 2.59
H18 0.38 -1.74 2.24
H19 -1.98 -0.59 -0.49
H20 -3.13 -1.31 0.17
H21 0.63 -2.52 -0.26
H22 1.89 -1.08 -1.45

Forces:
N1 9.36 2.27 0.46
C2 -12.28 -3.38 -0.09
C3 3.45 -0.09 -3.27
C4 -1.67 4.24 0.37
C5 -2.89 -8.99 2.18
C6 5.21 -4.06 -7.79
C7 -4.03 2.86 8.74
C8 3.43 1.55 -2.73
N9 -8.23 -8.83 8.42
O10 -0.87 0.48 -0.92
C11 7.12 -3.57 -8.54
C12 -6.60 -2.34 7.44
H13 -0.98 2.17 2.68
H14 1.14 -1.50 -0.28
H15 0.95 0.07 0.07
H16 0.56 8.26 1.89
H17 -1.38 1.42 2.68
H18 0.22 1.19 -1.92
H19 2.44 7.49 -6.20
H20 3.19 -0.35 -0.04
H21 -0.54 3.30 0.97
H22 2.39 -2.19 -4.12

CN(/C=C/CC#N)CB(O)O

Energy above the relaxed shape: 0.39 eV

Positions:
C1 1.49 -1.02 0.94
N2 0.18 -1.20 0.34
C3 -0.10 -0.58 -0.79
C4 0.73 0.24 -1.53
C5 0.33 0.78 -2.85
C6 0.43 2.27 -2.90
N7 0.51 3.41 -2.84
C8 -0.94 -1.31 1.36
B9 -1.27 0.04 2.08
O10 -0.91 1.28 1.54
O11 -1.94 -0.02 3.26
H12 2.29 -1.25 0.20
H13 1.59 -1.67 1.77
H14 1.67 0.03 1.29
H15 -1.09 -0.71 -1.17
H16 1.73 0.41 -1.11
H17 0.92 0.40 -3.68
H18 -0.66 0.50 -3.07
H19 -1.80 -1.66 0.81
H20 -0.68 -2.07 2.03
H21 -0.47 1.24 0.74
H22 -2.10 0.87 3.57

Forces:
C1 0.48 1.11 -1.00
N2 -0.14 -1.09 2.73
C3 0.59 2.27 -2.75
C4 -0.01 -1.35 1.85
C5 1.38 1.24 -0.18
C6 -0.20 -1.12 0.22
N7 0.07 0.53 -0.09
C8 0.95 0.62 -1.75
B9 0.34 1.19 -0.58
O10 -1.92 -0.98 3.47
O11 0.16 0.19 -0.25
H12 -0.56 0.09 0.41
H13 0.05 -0.61 0.71
H14 -0.17 -0.59 -0.23
H15 -0.62 -0.27 -0.03
H16 -0.25 0.23 -0.57
H17 0.28 -0.12 0.00
H18 -1.64 -0.31 -0.25
H19 -0.34 -0.09 -0.09
H20 0.26 -0.92 0.85
H21 1.44 -0.18 -2.71
H22 -0.14 0.17 0.24

CC(=O)CCSSCCC(=O)O

Energy above the relaxed shape: 3.84 eV

Positions:
C1 2.00 2.68 -0.25
C2 0.86 1.66 -0.58
O3 -0.13 1.80 0.14
C4 1.17 0.85 -1.65
C5 0.45 -0.53 -1.70
S6 1.31 -1.66 -0.57
S7 0.02 -3.06 -0.03
C8 -0.78 -2.55 1.55
C9 -1.08 -1.12 1.68
C10 -2.56 -0.77 0.91
O11 -3.33 -1.61 0.77
O12 -2.51 0.27 0.11
H13 1.69 3.61 0.41
H14 2.99 2.15 0.00
H15 2.33 3.21 -1.12
H16 0.69 1.40 -2.69
H17 2.24 0.64 -1.89
H18 -0.62 -0.44 -1.19
H19 0.41 -0.87 -2.59
H20 0.10 -2.61 2.33
H21 -1.54 -3.18 1.71
H22 -0.41 -0.38 1.47
H23 -1.44 -0.81 2.88
H24 -1.69 0.75 0.22

Forces:
C1 0.73 0.93 0.79
C2 1.12 5.81 5.20
O3 -0.08 -1.61 -1.32
C4 -1.48 -3.71 -6.78
C5 -2.13 2.94 7.69
S6 1.07 0.47 0.09
S7 -1.05 -0.74 -0.21
C8 6.22 2.32 0.87
C9 -7.11 1.73 3.46
C10 6.69 0.63 -0.19
O11 -4.08 -3.23 0.36
O12 -0.76 1.23 -0.22
H13 0.51 -2.59 -0.64
H14 -1.66 0.68 0.39
H15 -0.11 0.04 -1.15
H16 1.45 -1.01 2.80
H17 -0.59 0.88 0.52
H18 2.06 -0.03 -1.62
H19 -0.38 -2.42 -5.84
H20 -1.69 -0.86 -1.07
H21 -2.64 -2.15 0.66
H22 2.21 1.37 -0.88
H23 1.25 -1.25 -3.05
H24 0.45 0.56 0.12

C#CCCC(=O)/C=C\C=O

Energy above the relaxed shape: 5.03 eV

Positions:
C1 0.60 0.83 -4.21
C2 0.26 1.05 -3.14
C3 0.26 1.22 -1.78
C4 0.26 0.05 -0.96
C5 -0.02 0.10 0.49
O6 0.05 1.12 1.31
C7 0.10 -1.17 1.43
C8 -0.31 -1.35 2.62
C9 -0.86 -0.38 3.52
O10 -1.04 -0.60 4.65
H11 0.54 0.77 -5.35
H12 -0.59 1.73 -1.36
H13 1.01 1.51 -1.31
H14 0.98 -0.78 -1.11
H15 -0.58 -0.77 -1.42
H16 0.28 -2.24 0.63
H17 -0.38 -2.22 3.28
H18 -1.00 0.57 3.12

Forces:
C1 0.89 -1.27 -10.28
C2 -0.58 0.85 4.32
C3 -6.15 -0.75 1.07
C4 -4.15 -7.77 -0.57
C5 2.35 2.08 6.88
O6 -0.77 -2.00 -4.58
C7 0.37 -3.12 -9.36
C8 -1.20 -1.45 4.30
C9 0.86 2.03 -3.03
O10 -0.90 -1.40 4.57
H11 0.52 -0.04 2.52
H12 -0.20 0.88 -0.45
H13 6.99 4.96 2.26
H14 0.87 1.00 0.19
H15 1.10 1.91 1.40
H16 -0.09 3.01 2.73
H17 0.76 -0.93 -1.29
H18 -0.68 2.02 -0.70

C[Si](C)(C)CO/C=C\[C@@H]1CO1

Energy above the relaxed shape: 2.51 eV

Positions:
C1 -0.46 -1.45 2.23
Si2 -1.13 -1.70 0.49
C3 -2.65 -2.50 0.42
C4 0.18 -2.49 -0.58
C5 -1.40 0.06 -0.29
O6 -0.19 0.77 -0.20
C7 -0.20 2.06 -0.81
C8 0.77 2.73 -1.01
C9 2.24 2.30 -0.81
C10 3.21 3.23 -0.44
O11 3.17 2.68 -1.68
H12 0.51 -0.79 2.25
H13 -1.21 -0.93 2.83
H14 -0.17 -2.42 2.69
H15 -3.47 -2.10 1.09
H16 -2.56 -3.58 0.84
H17 -3.13 -2.69 -0.56
H18 0.39 -3.54 -0.16
H19 -0.17 -2.68 -1.67
H20 1.09 -1.93 -0.65
H21 -2.22 0.53 0.27
H22 -1.74 -0.11 -1.40
H23 -1.12 2.45 -0.92
H24 0.73 3.80 -1.40
H25 2.32 1.27 -0.44
H26 3.06 4.29 -0.37
H27 4.21 2.88 0.23

Forces:
C1 1.85 0.33 0.10
Si2 3.62 3.16 -0.67
C3 -4.77 -3.97 1.18
C4 -0.78 -2.37 -1.18
C5 -0.82 -1.42 -0.97
O6 0.44 1.52 -0.91
C7 -6.24 -7.69 3.26
C8 11.17 6.96 -2.56
C9 -5.23 -3.01 1.98
C10 5.20 1.15 4.02
O11 1.72 0.38 -4.02
H12 -1.84 -1.14 -0.29
H13 0.01 -0.13 0.23
H14 -0.42 0.70 -0.17
H15 1.02 -0.03 -0.79
H16 0.13 1.54 -0.63
H17 0.52 0.44 0.38
H18 0.01 1.40 -0.54
H19 0.37 0.41 1.72
H20 0.32 0.18 0.20
H21 0.17 0.27 -0.34
H22 0.51 0.48 1.78
H23 -3.34 0.88 -0.47
H24 -0.42 -1.55 0.45
H25 -0.01 0.43 -0.12
H26 -0.37 0.26 0.00
H27 -2.82 0.84 -1.65

C#CCCSSC[C@@H]1CO1

Energy above the relaxed shape: 3.50 eV

Positions:
C1 2.36 0.19 1.24
C2 1.30 0.46 1.71
C3 -0.01 0.65 2.29
C4 -0.95 -0.50 2.30
S5 -1.19 -1.32 0.70
S6 -2.23 0.01 -0.40
C7 -0.88 0.79 -1.38
C8 -0.32 -0.13 -2.52
C9 0.95 -0.98 -2.16
O10 1.00 0.28 -3.04
H11 3.47 0.03 0.94
H12 0.17 1.17 3.26
H13 -0.68 1.36 1.53
H14 -1.82 -0.27 2.57
H15 -0.62 -1.25 2.86
H16 -1.30 1.63 -1.87
H17 -0.02 1.14 -0.69
H18 -1.00 -0.46 -2.95
H19 1.08 -1.83 -2.68
H20 1.35 -0.73 -1.12

Forces:
C1 4.97 -0.66 -1.32
C2 -1.56 -0.27 0.43
C3 -1.71 3.34 -1.97
C4 5.34 -0.45 -3.82
S5 0.22 -0.51 -0.14
S6 0.47 0.44 -0.43
C7 2.68 -1.13 0.66
C8 12.65 4.73 9.99
C9 -2.29 6.63 2.10
O10 -1.77 -1.92 0.71
H11 -3.05 0.40 0.62
H12 -0.76 -0.42 -0.57
H13 2.11 -0.86 2.03
H14 -6.91 2.25 2.48
H15 1.37 -3.18 2.39
H16 -0.76 1.31 -0.40
H17 -1.52 -0.58 -1.14
H18 -9.81 -5.26 -8.23
H19 0.81 -2.83 -1.50
H20 -0.45 -1.02 -1.90

C[SiH2]CC(C)=O

Energy above the relaxed shape: 6.73 eV

Positions:
C1 -1.56 0.81 1.51
Si2 0.08 1.26 0.85
C3 0.89 -0.48 0.17
C4 0.29 -1.27 -0.54
C5 0.62 -1.04 -2.01
O6 -0.65 -1.88 -0.32
H7 -2.00 1.89 1.77
H8 -1.40 0.35 2.56
H9 -2.08 0.29 0.93
H10 -0.04 1.97 -0.44
H11 0.85 2.03 1.54
H12 1.00 -0.97 1.35
H13 1.94 -0.24 -0.15
H14 -0.39 -1.63 -2.68
H15 0.29 0.36 -2.21
H16 1.68 -1.52 -2.20

Forces:
C1 4.19 6.61 7.89
Si2 -2.33 -4.48 -5.03
C3 10.51 10.14 14.69
C4 -3.79 -3.82 -12.11
C5 -2.54 0.23 -3.04
O6 -6.37 -5.26 2.46
H7 0.37 -2.35 -0.73
H8 -0.49 0.34 -1.76
H9 -4.64 -4.37 -4.73
H10 -0.26 0.23 -0.12
H11 3.16 2.47 3.18
H12 -0.13 1.15 -2.79
H13 -1.02 -0.07 0.39
H14 3.57 1.72 1.87
H15 1.76 -4.24 0.32
H16 -1.99 1.69 -0.48